Geometry (calculated, isolated molecules, Å, at the energy minimum)

**C[S@@](=O)[C@H](Nc1ccc([N+](=O)[O-])cc1)C(=O)O, C9H10N2O5S**

27
C9H10N2O5S
O -1.215 -1.582 -3.652
O 2.873 3.241 3.596
C -0.498 -0.793 -1.479
C 1.034 2.479 1.760
H 0.564 -0.980 -1.676
O 3.869 1.317 3.551
C 2.142 0.327 1.715
H 2.930 -0.313 2.079
H 0.982 3.481 2.154
H -3.288 -2.919 -0.263
C -1.208 -0.559 -2.815
H -0.657 2.682 0.469
H -2.995 -1.161 -0.176
H -3.158 -1.977 -1.773
C -2.812 -2.070 -0.746
S -1.050 -2.394 -0.733
H 1.301 -1.144 0.424
C 1.227 -0.126 0.776
N 2.998 2.094 3.188
N -0.735 0.302 -0.607
C 0.127 2.026 0.822
O -0.772 -3.403 -1.808
O -1.718 0.502 -3.062
H -0.937 -2.407 -3.179
C 0.214 0.722 0.316
C 2.036 1.621 2.196
H -1.253 1.034 -1.076

Rotational constants (GHz): 1.056, 0.182, 0.168

**C[S@@](=O)N[C@H](CC(=O)O)C(=O)O, C5H9NO5S**

21
C5H9NO5S
C -0.795 0.236 -0.583
H -1.324 1.915 0.649
C 3.148 0.495 -0.430
H -0.917 0.796 -1.514
O -2.490 0.534 2.665
H 3.123 1.385 0.192
H 3.170 -0.414 0.169
O 1.793 -0.827 -2.222
O -0.528 -2.029 -1.510
S 1.695 0.452 -1.468
H 4.003 0.514 -1.101
O -0.695 -0.659 2.067
H 0.328 -1.634 -1.783
O -2.428 -1.504 -0.511
C -1.654 0.888 0.488
N 0.618 0.313 -0.217
C -1.320 -1.190 -0.858
H -2.699 0.906 0.189
H -2.345 0.025 3.473
H 0.862 -0.357 0.507
C -1.544 0.155 1.797

Rotational constants (GHz): 1.333, 0.552, 0.444

**C[S@@](=O)N[C@@H](CO)C(=O)O, C4H9NO4S**

19
C4H9NO4S
H -1.563 -2.298 1.299
S 0.691 -1.552 1.263
C 1.203 1.141 -0.940
H -0.888 -2.288 -0.367
O 1.771 -1.873 0.287
O 1.187 2.275 -1.358
C -1.215 1.492 -0.390
C -0.076 0.483 -0.389
H -2.112 1.010 -0.009
O -0.926 2.572 0.472
H -0.323 -0.351 -1.049
H -0.245 3.084 0.024
H 0.429 0.645 1.629
O 2.308 0.418 -0.939
N 0.091 -0.040 0.969
C -0.697 -2.515 0.680
H -1.395 1.834 -1.410
H 2.164 -0.478 -0.549
H -0.403 -3.557 0.776

Rotational constants (GHz): 1.802, 0.849, 0.648

**C[S@@](=O)N[C@H](CO)C(=O)O, C4H9NO4S**

19
C4H9NO4S
N -0.329 -0.451 -0.054
C -0.181 0.847 0.605
S 0.292 -1.762 0.747
O -1.366 2.004 -1.152
H -0.668 2.651 -1.298
H -1.319 2.656 0.819
H -1.250 -2.980 -0.598
H 2.130 -0.079 0.451
O 1.779 -1.734 0.731
C -1.359 1.736 0.236
C -0.168 -2.955 -0.500
C 1.132 1.575 0.259
H 0.213 -3.914 -0.162
O 2.255 0.874 0.241
H -2.280 1.204 0.463
H 0.315 -2.676 -1.435
O 1.129 2.756 0.011
H -0.186 0.669 1.686
H -0.139 -0.418 -1.049

Rotational constants (GHz): 1.864, 0.803, 0.621

**C[S@@](=O)N[C@@H](Cl)C(=O)O, C3H6ClNO3S**

15
C3H6ClNO3S
C -2.464 0.154 -1.103
O 2.314 -0.880 -0.822
O 3.219 0.708 0.489
C 2.216 -0.056 0.045
H 0.878 1.263 1.123
H -2.035 0.865 -1.804
N -0.170 -0.079 -0.045
Cl 1.045 -0.758 2.313
H -3.527 0.333 -0.965
O -2.304 -0.692 1.347
C 0.928 0.231 0.791
H 4.014 0.435 0.013
S -1.707 0.351 0.508
H -2.305 -0.872 -1.431
H -0.102 -1.003 -0.461

Rotational constants (GHz): 1.989, 0.732, 0.592

**C[S@@](=O)N[C@H](Cl)C(=O)O, C3H6ClNO3S**

15
C3H6ClNO3S
H -0.220 1.738 -0.738
C -1.515 1.130 0.879
O -0.482 -1.144 -1.857
S 0.770 -0.582 -1.334
O -2.333 2.133 0.552
H 2.645 -1.623 -0.282
Cl 0.717 2.515 1.266
C 1.731 -1.975 -0.751
H 0.179 -0.602 0.887
H -3.171 1.977 1.008
H 1.950 -2.583 -1.625
O -1.807 0.207 1.588
N 0.562 0.058 0.213
H 1.117 -2.545 -0.055
C -0.141 1.295 0.251

Rotational constants (GHz): 1.775, 0.751, 0.618